Computed bond strengths (isolated molecules, 298.15 K, machine-learned potential, ±2 kJ/mol)

**CN(C)c1nc(N)cs1**

| bond | radicals formed | bond dissociation enthalpy (kJ/mol) |
| --- | --- | --- |
| C-H | CN(C)c1nc(N)[c]s1 + [H] | 454 |
| C-N | CN(C)c1n[c]cs1 + [NH2] | 446 |
| C-N | C[N]C + Nc1cs[c]n1 | 418 |
| C-H | [CH2]N(C)c1nc(N)cs1 + [H] | 382 |
| N-H | CN(C)c1nc([NH])cs1 + [H] | 358 |
| C-N | [CH3] + C[N]c1nc(N)cs1 | 274 |

**CN(C)c1nc(O)cs1**

| bond | radicals formed | bond dissociation enthalpy (kJ/mol) |
| --- | --- | --- |
| C-O | CN(C)c1n[c]cs1 + [OH] | 481 |
| C-H | CN(C)c1nc(O)[c]s1 + [H] | 469 |
| C-N | C[N]C + Oc1cs[c]n1 | 422 |
| C-H | [CH2]N(C)c1nc(O)cs1 + [H] | 383 |
| O-H | CN(C)c1nc([O])cs1 + [H] | 329 |
| C-N | [CH3] + C[N]c1nc(O)cs1 | 277 |